Bond dissociation enthalpies, calculated (isolated molecules, 298.15 K, some bonds left out, from a machine-learned potential, ±2 kJ/mol)

C#Cc1nocc1CC:

bond: radicals formed | bond dissociation enthalpy (kJ/mol)
C-C: [C]#C + CCc1[c]noc1 | 595.6
C-H: C#Cc1no[c]c1CC + [H] | 496.9
C-C: C#Cc1[c]con1 + [CH2]C | 471.2
C-H: C#Cc1nocc1C[CH2] + [H] | 427.8
C-H: C#Cc1nocc1[CH]C + [H] | 380.7
C-C: C#Cc1nocc1[CH2] + [CH3] | 333.6

COCCN(C=O)Cc1ccc(F)cc1:

C-F: COCCN(C=O)Cc1cc[c]cc1 + [F] | 529.6
C-H: COCCN(C=O)Cc1c[c]c(F)cc1 + [H] | 481.8
C-H: COCCN(C=O)Cc1[c]cc(F)cc1 + [H] | 474.5
C-C: [CH2]N(C=O)CCOC + Fc1cc[c]cc1 | 408.2
C-H: [CH2]OCCN(C=O)Cc1ccc(F)cc1 + [H] | 404.4
C-N: COCC[N]Cc1ccc(F)cc1 + [CH]=O | 403.0
C-N: [CH2]COC + O=C[N]Cc1ccc(F)cc1 | 401.8
C-H: CO[CH]CN(C=O)Cc1ccc(F)cc1 + [H] | 395.1
C-H: COCCN([C]=O)Cc1ccc(F)cc1 + [H] | 395.0
C-H: COC[CH]N(C=O)Cc1ccc(F)cc1 + [H] | 394.9
C-H: COCCN([CH]c1ccc(F)cc1)C=O + [H] | 369.5
C-O: C[O] + [CH2]CN(C=O)Cc1ccc(F)cc1 | 362.9
C-O: [CH3] + [O]CCN(C=O)Cc1ccc(F)cc1 | 351.6
C-N: COCC[N]C=O + [CH2]c1ccc(F)cc1 | 348.1
C-C: [CH2]OC + [CH2]N(C=O)Cc1ccc(F)cc1 | 339.6

COCCCC1CC1:

C-H: COCCCC1[CH]C1 + [H] | 454.6
C-H: COCCC[C]1CC1 + [H] | 444.0
C-H: COC[CH]CC1CC1 + [H] | 418.4
C-C: [CH2]CCOC + [CH]1CC1 | 413.0
C-H: COCC[CH]C1CC1 + [H] | 408.3
C-H: [CH2]OCCCC1CC1 + [H] | 401.7
C-H: CO[CH]CCC1CC1 + [H] | 398.6
C-C: [CH2]COC + [CH2]C1CC1 | 365.8
C-C: [CH2]OC + [CH2]CC1CC1 | 363.2
C-O: C[O] + [CH2]CCC1CC1 | 360.7
C-O: [CH3] + [O]CCCC1CC1 | 350.9

NNC#Cc1cc(Br)c2cnc(C(F)(F)F)c(F)c2c1:

C-C: [C]#CNN + Fc1c(C(F)(F)F)ncc2c(Br)c[c]cc12 | 515.0
C-F: NNC#Cc1cc(Br)c2cnc(C(F)(F)F)[c]c2c1 + [F] | 514.7
C-F: NNC#Cc1cc(Br)c2cnc([C](F)F)c(F)c2c1 + [F] | 492.3
C-H: NNC#Cc1[c]c2c(F)c(C(F)(F)F)ncc2c(Br)c1 + [H] | 486.6
C-H: NNC#Cc1[c]c(Br)c2cnc(C(F)(F)F)c(F)c2c1 + [H] | 481.2
C-H: NNC#Cc1cc(Br)c2[c]nc(C(F)(F)F)c(F)c2c1 + [H] | 451.6
C-C: NNC#Cc1cc(Br)c2cn[c]c(F)c2c1 + F[C](F)F | 433.5
C-N: [NH]N + [C]#Cc1cc(Br)c2cnc(C(F)(F)F)c(F)c2c1 | 421.2
N-H: [NH]NC#Cc1cc(Br)c2cnc(C(F)(F)F)c(F)c2c1 + [H] | 348.7
C-Br: NNC#Cc1c[c]c2cnc(C(F)(F)F)c(F)c2c1 + [Br] | 341.6
N-H: N[N]C#Cc1cc(Br)c2cnc(C(F)(F)F)c(F)c2c1 + [H] | 303.8
N-N: [NH2] + [NH]C#Cc1cc(Br)c2cnc(C(F)(F)F)c(F)c2c1 | 193.9

CN(C[N+](=O)[O-])C1CCC(C=O)CCC1[Si](C)(C)C:

C-H: [CH2][Si](C)(C)C1CCC(C=O)CCC1N(C)C[N+](=O)[O-] + [H] | 420.7
C-H: CN(C[N+](=O)[O-])C1[CH]CC(C=O)CCC1[Si](C)(C)C + [H] | 405.7
C-H: CN(C[N+](=O)[O-])C1CCC(C=O)[CH]CC1[Si](C)(C)C + [H] | 404.4
C-H: CN(C[N+](=O)[O-])C1C[CH]C(C=O)CCC1[Si](C)(C)C + [H] | 401.0
C-H: CN(C[N+](=O)[O-])C1CCC(C=O)C[CH]C1[Si](C)(C)C + [H] | 389.9
C-H: [CH2]N(C[N+](=O)[O-])C1CCC(C=O)CCC1[Si](C)(C)C + [H] | 389.0
C-Si: CN(C[N+](=O)[O-])C1CCC(C=O)CCC1[Si](C)C + [CH3] | 382.9
C-H: CN(C[N+](=O)[O-])C1CCC(C=O)CC[C]1[Si](C)(C)C + [H] | 379.5
C-H: CN(C[N+](=O)[O-])[C]1CCC(C=O)CCC1[Si](C)(C)C + [H] | 377.9
C-H: CN(C[N+](=O)[O-])C1CCC([C]=O)CCC1[Si](C)(C)C + [H] | 372.9
C-H: CN([CH][N+](=O)[O-])C1CCC(C=O)CCC1[Si](C)(C)C + [H] | 361.7
C-H: CN(C[N+](=O)[O-])C1CC[C](C=O)CCC1[Si](C)(C)C + [H] | 355.2
C-Si: CN(C[N+](=O)[O-])C1[CH]CCC(C=O)CC1 + C[Si](C)C | 354.1
C-N: [CH3] + C[Si](C)(C)C1CCC(C=O)CCC1[N]C[N+](=O)[O-] | 339.7
C-N: C[N]C1CCC(C=O)CCC1[Si](C)(C)C + [CH2][N+](=O)[O-] | 338.2
C-C: CN(C[N+](=O)[O-])C1CC[CH]CCC1[Si](C)(C)C + [CH]=O | 335.7
C-N: C[N]C[N+](=O)[O-] + C[Si](C)(C)C1[CH]CCC(C=O)CC1 | 322.5

O=S(=O)(CO)NCBr:

O-H: [O]CS(=O)(=O)NCBr + [H] | 454.8
N-H: O=S(=O)(CO)[N]CBr + [H] | 447.2
C-H: O=S(=O)(CO)N[CH]Br + [H] | 406.7
C-O: [CH2]S(=O)(=O)NCBr + [OH] | 401.1
C-H: O=S(=O)([CH]O)NCBr + [H] | 393.4
C-N: [NH]S(=O)(=O)CO + [CH2]Br | 379.7
N-S: O=[S](=O)CO + [NH]CBr | 312.9
C-S: O=[S](=O)NCBr + [CH2]O | 301.4
C-Br: [CH2]NS(=O)(=O)CO + [Br] | 278.6

CNc1ccc(NC(C)=O)cc1C#N:

C-C: CNc1[c]cc(NC(C)=O)cc1 + [C]#N | 572.2
C-H: CNc1ccc(NC(C)=O)[c]c1C#N + [H] | 478.5
C-H: CNc1[c]cc(NC(C)=O)cc1C#N + [H] | 473.9
C-H: CNc1c[c]c(NC(C)=O)cc1C#N + [H] | 472.4
C-N: CNc1cc[c]cc1C#N + CC([NH])=O | 460.0
C-N: C[NH] + CC(=O)Nc1cc[c]c(C#N)c1 | 438.7
C-H: [CH2]C(=O)Nc1ccc(NC)c(C#N)c1 + [H] | 409.1
N-H: CNc1ccc([N]C(C)=O)cc1C#N + [H] | 384.6
C-H: [CH2]Nc1ccc(NC(C)=O)cc1C#N + [H] | 384.0
N-H: C[N]c1ccc(NC(C)=O)cc1C#N + [H] | 375.8
C-C: CNc1ccc(N[C]=O)cc1C#N + [CH3] | 368.8
C-N: CNc1ccc([NH])cc1C#N + C[C]=O | 333.6
C-N: [CH3] + CC(=O)Nc1ccc([NH])c(C#N)c1 | 301.8